Isomers of C19H25F2NO, computed (gas phase, 298.15 K, from a machine-learned potential, ±1 kcal/mol)

{"isomer": "CC(C)(C)CC(C)(C)c1cc(OCC(F)F)c2cnccc2c1", "enthalpy_above_the_lowest_of_these_kcal_per_mol": 0.0}
{"isomer": "CC(=O)C(F)(F)C1(CCCc2cnc3c(c2)CCCC3)CCC1", "enthalpy_above_the_lowest_of_these_kcal_per_mol": 6.2}